**Heats of reaction, calculated (gas phase, 298.15 K, ±0.03 eV)**

reaction                                                         type                                heat of reaction (eV)  ΔG (eV)
CC1CC(=O)N(C(C)(C)C)C1 + ClCl → CC1CC(=O)N(C(C)(C)C)C1Cl + Cl    chlorination of a saturated carbon  -1.503                 -1.461
CC1CC(=O)N(C(C)(C)C)C1 + ClCl → CC1CC(=O)N(C(C)(C)CCl)C1 + Cl    chlorination of a saturated carbon  -1.296                 -1.262
CC1CC(=O)N(C(C)(C)C)C1 + C → CC + CC1CC(=O)N(C(C)C)C1            exchange of groups with methane     0.137                  0.055
CC1CC(=O)N(C(F)(F)F)C1 + ClCl → CC1(Cl)CC(=O)N(C(F)(F)F)C1 + Cl  chlorination of a saturated carbon  -1.314                 -1.277
CC1CC(=O)N(C(F)(F)F)C1 + ClCl → CC1CN(C(F)(F)F)C(=O)C1Cl + Cl    chlorination of a saturated carbon  -1.130                 -1.098
CC1CC(=O)N(CN)C1 + ClCl → CC1(Cl)CC(=O)N(CN)C1 + Cl              chlorination of a saturated carbon  -1.356                 -1.322
CC1CC(=O)N(CN)C1 + ClCl → CC1CC(=O)N(C(N)Cl)C1 + Cl              chlorination of a saturated carbon  -1.479                 -1.427